Computed conformers (gas phase, atoms numbered as in the SMILES, hydrogens last, from a machine-learned potential, ±0.1 kcal/mol)

CCCNC(=O)NCS(C)(=O)=O:

conformer	shape	relative energy (kcal/mol)
1	C1-C2-C3-N4 63°; C2-C3-N4-C5 85°; C3-N4-C5-O6 -2°; N4-C5-N7-C8 169°; C5-N7-C8-S9 -90°	0.00
2	C1-C2-C3-N4 179°; C2-C3-N4-C5 -172°; C3-N4-C5-O6 10°; N4-C5-N7-C8 -170°; C5-N7-C8-S9 91°	0.29
3	C1-C2-C3-N4 179°; C2-C3-N4-C5 -76°; C3-N4-C5-O6 171°; N4-C5-N7-C8 167°; C5-N7-C8-S9 -89°	0.41
4	C1-C2-C3-N4 -63°; C2-C3-N4-C5 -78°; C3-N4-C5-O6 -7°; N4-C5-N7-C8 29°; C5-N7-C8-S9 -96°; hydrogen bond N4-H···O11 2.00 Å	0.73
5	C1-C2-C3-N4 179°; C2-C3-N4-C5 -71°; C3-N4-C5-O6 164°; N4-C5-N7-C8 -167°; C5-N7-C8-S9 91°	0.93

CC(=O)N[C@H]1CS[C@H](C(C)C)[C@H]1B(O)O:

conformer	shape	relative energy (kcal/mol)
1	C1-C2-N4-C5 -172°; C2-N4-C5-C6 139°; S7-C8-C9-C10 -58°; C8-C12-B13-O14 146°; C12-B13-O14-H32 -10°; hydrogen bond O14-H···O3 1.79 Å	0.00
2	C1-C2-N4-C5 -175°; C2-N4-C5-C6 -175°; S7-C8-C9-C10 167°; C8-C12-B13-O14 32°; C12-B13-O14-H32 -180°; hydrogen bond O15-H···O3 2.03 Å	6.07
3	C1-C2-N4-C5 -175°; C2-N4-C5-C6 73°; S7-C8-C9-C10 61°; C8-C12-B13-O14 -147°; C12-B13-O14-H32 -176°	8.15
4	C1-C2-N4-C5 -180°; C2-N4-C5-C6 100°; S7-C8-C9-C10 -61°; C8-C12-B13-O14 -140°; C12-B13-O14-H32 -1°	9.58
5	C1-C2-N4-C5 -176°; C2-N4-C5-C6 100°; S7-C8-C9-C10 -69°; C8-C12-B13-O14 -54°; C12-B13-O14-H32 -179°; hydrogen bond N4-H···O15 2.13 Å	10.69

CC(=O)N[C@H]1CS[C@H](C(C)C)[C@@H]1B(O)O:

conformer	shape	relative energy (kcal/mol)
1	C1-C2-N4-C5 -172°; C2-N4-C5-C6 138°; S7-C8-C9-C10 164°; C8-C12-B13-O14 -111°; C12-B13-O14-H32 -8°; hydrogen bond O14-H···O3 1.81 Å	0.00
2	C1-C2-N4-C5 178°; C2-N4-C5-C6 168°; S7-C8-C9-C10 -179°; C8-C12-B13-O14 -34°; C12-B13-O14-H32 2°	1.84
3	C1-C2-N4-C5 179°; C2-N4-C5-C6 91°; S7-C8-C9-C10 -62°; C8-C12-B13-O14 -108°; C12-B13-O14-H32 179°	7.12
4	C1-C2-N4-C5 177°; C2-N4-C5-C6 102°; S7-C8-C9-C10 -62°; C8-C12-B13-O14 -110°; C12-B13-O14-H32 180°	7.14

CC(=O)N[C@H]1CS[C@@H](C(C)C)[C@@H]1B(O)O:

conformer	shape	relative energy (kcal/mol)
1	C1-C2-N4-C5 175°; C2-N4-C5-C6 171°; S7-C8-C9-C10 -58°; C8-C12-B13-O14 175°; C12-B13-O14-H32 1°; hydrogen bond O14-H···O3 1.85 Å	0.00
2	C1-C2-N4-C5 -176°; C2-N4-C5-C6 134°; S7-C8-C9-C10 179°; C8-C12-B13-O14 -134°; C12-B13-O14-H32 -3°; hydrogen bond O14-H···O3 1.80 Å	6.22
3	C1-C2-N4-C5 176°; C2-N4-C5-C6 160°; S7-C8-C9-C10 177°; C8-C12-B13-O14 141°; C12-B13-O14-H32 174°	6.52
4	C1-C2-N4-C5 173°; C2-N4-C5-C6 160°; S7-C8-C9-C10 65°; C8-C12-B13-O14 -38°; C12-B13-O14-H32 -9°	6.63
5	C1-C2-N4-C5 180°; C2-N4-C5-C6 76°; S7-C8-C9-C10 -60°; C8-C12-B13-O14 145°; C12-B13-O14-H32 177°	7.92

CC(=O)C[C@H](N)CN(C)C:

conformer	shape	relative energy (kcal/mol)
1	C1-C2-C4-C5 170°; C2-C4-C5-N6 -64°; C4-C5-N6-H17 77°; C4-C5-C7-N8 178°; C5-C7-N8-C9 72°	0.00
2	C1-C2-C4-C5 179°; C2-C4-C5-N6 -67°; C4-C5-N6-H17 69°; C4-C5-C7-N8 -59°; C5-C7-N8-C9 167°	1.09
3	C1-C2-C4-C5 -135°; C2-C4-C5-N6 -166°; C4-C5-N6-H17 -179°; C4-C5-C7-N8 -56°; C5-C7-N8-C9 -76°	1.43
4	C1-C2-C4-C5 180°; C2-C4-C5-N6 -65°; C4-C5-N6-H17 -55°; C4-C5-C7-N8 -53°; C5-C7-N8-C9 171°	1.92
5	C1-C2-C4-C5 -179°; C2-C4-C5-N6 61°; C4-C5-N6-H17 -65°; C4-C5-C7-N8 -174°; C5-C7-N8-C9 77°; hydrogen bond N6-H···O3 2.28 Å	2.07

ClC/C=C/Br:

conformer	shape	relative energy (kcal/mol)
1	Cl1-C2-C3-C4 -117°	0.00
2	Cl1-C2-C3-C4 0°	0.49